Calculated electron affinities of radicals (isolated molecules, 298.15 K, ±0.5 kcal/mol)

radical: anion; electron affinity (kcal/mol)
CC(C)(C)[CH]C(=O)COS(C)(=O)=O: CC(C)(C)[CH-]C(=O)COS(C)(=O)=O; 60.2
CC(C)(C)CC(=O)[CH]OS(C)(=O)=O: CC(C)(C)CC(=O)[CH-]OS(C)(=O)=O; 60.6
[CH2]S(=O)(=O)OCC(=O)CC(C)(C)C: [CH2-]S(=O)(=O)OCC(=O)CC(C)(C)C; 61.6
CC(C)(C)[CH]C(=O)CS: CC(C)(C)[CH-]C(=O)CS; 51.7
CC(C)(C)CC(=O)[CH]S: CC(C)(C)CC(=O)[CH-]S; 42.1
CC(C)(C)CC(=O)C[S]: CC(C)(C)CC(=O)C[S-]; 59.0
CC(C)(C)[CH]C(=O)CS(C)(=O)=O: CC(C)(C)[CH-]C(=O)CS(C)(=O)=O; 58.5
CC(C)(C)CC(=O)[CH]S(C)(=O)=O: CC(C)(C)CC(=O)[CH-]S(C)(=O)=O; 74.4
[CH2]S(=O)(=O)CC(=O)CC(C)(C)C: [CH2-]S(=O)(=O)CC(=O)CC(C)(C)C; 58.9
CC(C)(C)[CH]C(=O)C[N+](=O)[O-]: CC(C)(C)[CH-]C(=O)C[N+](=O)[O-]; 58.1
CC(C)(C)[CH]C(=O)Cc1ccccc1: CC(C)(C)[CH-]C(=O)Cc1ccccc1; 47.4
CC(C)(C)CC(=O)[CH]c1ccccc1: CC(C)(C)CC(=O)[CH-]c1ccccc1; 49.9
CC(C)[CH]C(=O)CC(C)(C)C: CC(C)[CH-]C(=O)CC(C)(C)C; 42.9
CC(C)CC(=O)[CH]C(C)(C)C: CC(C)CC(=O)[CH-]C(C)(C)C; 44.8
CC(C)[CH]C(=O)CC(N)=O: CC(C)[CH-]C(=O)CC(N)=O; 55.4
CC(C)CC(=O)[CH]C(N)=O: CC(C)CC(=O)[CH-]C(N)=O; 66.1
CC(C)CC(=O)CC([NH])=O: CC(C)CC(=O)CC([NH-])=O; 74.8
CC(C)[CH]C(=O)CC1CC1: CC(C)[CH-]C(=O)CC1CC1; 42.1
CC(C)CC(=O)[CH]C1CC1: CC(C)CC(=O)[CH-]C1CC1; 39.1